Calculated enthalpies of isomers (gas phase, 298.15 K)

C6H10OSSi (±1.7 kJ/mol):

| isomer | relative enthalpy (kJ/mol) |
| --- | --- |
| C#CCCSC(=O)C[SiH3] | 121.3 |
| O[C@@H](C[SiH3])c1cccs1 | 0.0 |

C13H17NO (±1 kJ/mol):

| isomer | relative enthalpy (kJ/mol) |
| --- | --- |
| c1cncc(C[C@@H]2CCO[C@H]3CC[C@@H]23)c1 | 7.0 |
| c1cncc(C[C@@H]2CCO[C@@H]3CC[C@@H]23)c1 | 27.9 |
| c1cncc(C[C@@H]2CCO[C@H]3CC[C@H]23)c1 | 38.7 |
| c1cncc(C[C@@H]2CCO[C@@H]3CC[C@H]23)c1 | 0.0 |

C9H14O3 (±0.9 kJ/mol):

| isomer | relative enthalpy (kJ/mol) |
| --- | --- |
| CC/C(O)=C/C(=O)CCC(C)=O | 0.0 |
| CC/C(O)=C\C(=O)CCC(C)=O | 39.9 |

C9H10BrClS (±2 kJ/mol):

| isomer | relative enthalpy (kJ/mol) |
| --- | --- |
| CS[C@@H](Br)Cc1ccc(Cl)cc1 | 9.7 |
| SCC[C@@H](Br)c1ccc(Cl)cc1 | 0.0 |

C11H11FO (±2 kJ/mol):

| isomer | relative enthalpy (kJ/mol) |
| --- | --- |
| C=C[C@@H](O)/C=C/c1ccc(F)cc1 | 0.0 |
| C=COC/C=C/c1ccc(F)cc1 | 26.3 |

C9H16 (±0.8 kJ/mol):

| isomer | relative enthalpy (kJ/mol) |
| --- | --- |
| C[C@@H]1CCC[C@H]2C[C@H]2C1 | 4.1 |
| C[C@@H]1CCC[C@H]2C[C@@H]2C1 | 48.6 |
| C[C@@H]1CCC[C@@H]2C[C@H]2C1 | 48.9 |
| C[C@@H]1CCC[C@@H]2C[C@@H]2C1 | 0.0 |